## Computed reaction enthalpies from bond strengths (isolated molecules, 298.15 K, bond dissociation enthalpies in kcal/mol, machine-learned potential, ±0.6 kcal/mol)

N#Cc1cc2ccc(C(N)=O)cc2o1 + CCl -> C + N#Cc1cc2ccc(C(N)=O)c(Cl)c2o1
Broken: H-C in N#Cc1cc2ccc(C(N)=O)cc2o1 113.8, C-Cl in CCl 83.6
Formed: H-C in C 104.7, C-Cl in N#Cc1cc2ccc(C(N)=O)c(Cl)c2o1 93.1
ΔH = 197.4 - 197.8 = -0.4 kcal/mol

CCc1cc(N(C)C)no1 + S -> CS + Cc1cc(N(C)C)no1
Broken: C-C in CCc1cc(N(C)C)no1 77.8, S-H in S 90.9
Formed: C-S in CS 74.4, C-H in Cc1cc(N(C)C)no1 90.2
ΔH = 168.7 - 164.6 = 4.1 kcal/mol

COC(=O)COC(=O)NCC(N)=O + [H][H] -> NC(=O)CNC(=O)O + COC(C)=O
Broken: O-C in COC(=O)COC(=O)NCC(N)=O 83.9, H-H in [H][H] 104.1
Formed: O-H in NC(=O)CNC(=O)O 110.8, C-H in COC(C)=O 98.5
ΔH = 188.0 - 209.3 = -21.3 kcal/mol